## Acidities, calculated (gas phase, 298.15 K, from a machine-learned potential, ±0.02 eV)

### CC(=O)C1C=COC1

| ion formed | atom | deprotonation enthalpy (eV) |
| --- | --- | --- |
| CC(=O)[C-]1C=COC1 | C | 15.409 |
| [CH2-]C(=O)C1C=COC1 | C | 15.712 |

### O=C(Nc1nc(Cl)c2snnc2n1)C(F)(Br)CCO

| ion formed | atom | deprotonation enthalpy (eV) |
| --- | --- | --- |
| O=C([N-]c1nc(Cl)c2snnc2n1)C(F)(Br)CCO | N | 13.923 |

### COC(=O)C1CCCC1S(C)(=O)=O

| ion formed | atom | deprotonation enthalpy (eV) |
| --- | --- | --- |
| COC(=O)[C-]1CCCC1S(C)(=O)=O | C | 15.241 |
| [CH2-]S(=O)(=O)C1CCCC1C(=O)OC | C | 15.796 |
| COC(=O)C1CCC[C-]1S(C)(=O)=O | C | 15.886 |